**Vibrations (calculated, isolated molecules, harmonic)**

**O=C(COc1ccccc1)O/N=C\CO, C10H11NO4**

Harmonic vibrations (cm^-1): 32, 40, 50, 61, 86, 113, 167, 197, 244, 276, 305, 350, 376, 417, 429, 504, 519, 549, 573, 600, 624, 664, 694, 705, 768, 799, 837, 893, 904, 905, 914, 968, 981, 1000, 1015, 1040, 1049, 1062, 1099, 1104, 1113, 1172, 1199, 1215, 1250, 1278, 1294, 1326, 1334, 1362, 1383, 1386, 1441, 1488, 1495, 1502, 1534, 1639, 1651, 1691, 1844, 3017, 3067, 3126, 3128, 3180, 3187, 3194, 3205, 3210, 3215, 3814
Zero-point energy: 127.0 kcal/mol
Entropy at 298.15 K (vibrations below 60 cm^-1 counted as 60): 495.5 J/(mol K)
Rotational constants (GHz): 0.797, 0.535, 0.419

**O=C(COc1ccccc1)O/N=C\S, C9H9NO3S**

Harmonic vibrations (cm^-1): 32, 42, 46, 64, 103, 156, 200, 268, 273, 300, 334, 370, 418, 494, 512, 522, 573, 590, 617, 625, 662, 705, 756, 768, 801, 838, 888, 906, 911, 934, 982, 1000, 1015, 1026, 1041, 1048, 1104, 1115, 1172, 1198, 1226, 1281, 1300, 1322, 1334, 1360, 1388, 1487, 1494, 1534, 1622, 1638, 1651, 1836, 2695, 3065, 3129, 3188, 3192, 3194, 3206, 3210, 3216
Zero-point energy: 105.8 kcal/mol
Entropy at 298.15 K (vibrations below 60 cm^-1 counted as 60): 478.0 J/(mol K)
Rotational constants (GHz): 0.787, 0.565, 0.396